Distorted molecules: calculated forces (eV/Å, ±0.009) and positions (Å); atoms in the order of the SMILES, hydrogens last

CC(C)[C@H](C=O)CCCl:

Energy above the relaxed shape: 9.640 eV

atom Fx Fy Fz x y z
C1 3.537 0.888 8.233 -1.143 -1.843 -1.022
C2 -9.022 -3.247 1.746 -0.936 -0.692 0.269
C3 -1.396 -1.955 4.837 -2.046 0.414 0.021
C4 6.646 -1.066 -5.567 0.216 -0.087 0.685
C5 0.667 7.756 1.948 0.349 0.508 1.952
O6 -1.193 -4.845 -0.769 0.780 1.726 2.151
C7 3.366 10.325 19.953 0.838 0.602 -0.718
C8 -8.202 -6.531 -18.425 2.457 0.820 -0.310
Cl9 1.203 -2.095 0.286 3.431 -0.491 -0.708
H10 -2.725 -0.838 -0.601 -2.108 -2.056 -0.793
H11 -0.369 -0.910 -1.787 -0.449 -2.456 -0.404
H12 1.081 1.396 -3.930 -0.745 -1.365 -1.790
H13 0.467 1.182 -3.026 -1.315 -1.316 1.364
H14 0.807 2.037 -3.961 -1.933 0.751 -0.903
H15 1.704 0.703 0.650 -3.109 -0.047 -0.024
H16 -0.407 -1.400 -1.463 -1.966 1.264 0.812
H17 -0.185 -0.395 0.128 1.009 -0.865 0.795
H18 0.030 -0.761 0.440 -0.095 0.021 2.803
H19 -2.006 -5.139 -12.435 0.739 0.291 -1.529
H20 1.098 -3.675 -1.840 0.420 1.870 -0.413
H21 4.964 10.156 13.269 2.735 1.363 0.273
H22 -0.065 -1.585 2.312 2.639 1.574 -1.305

NC(=O)[C@H]1CC[C@@H](C2CCC2)C1:

Energy above the relaxed shape: 7.420 eV

atom Fx Fy Fz x y z
N1 7.215 2.674 4.860 1.987 1.786 2.589
C2 -9.933 -0.760 -10.821 1.053 1.673 1.838
O3 2.319 -2.575 5.525 0.704 2.421 0.736
C4 -1.025 1.040 -4.061 0.251 0.362 1.988
C5 -2.245 5.582 1.116 -1.210 0.376 1.607
C6 -6.789 1.226 3.719 -1.512 -0.853 0.762
C7 -4.549 -7.122 -14.292 -0.289 -1.032 0.162
C8 -1.691 4.138 2.099 -0.228 -0.328 -1.209
C9 4.861 -3.258 -1.170 -1.317 -0.435 -2.320
C10 -3.110 -8.200 -1.894 0.002 -0.026 -3.314
C11 1.939 3.019 1.285 0.851 -0.495 -2.217
C12 15.964 2.443 7.277 0.613 -0.773 1.011
H13 0.477 0.745 -0.288 2.573 2.583 2.500
H14 -0.438 -0.986 0.468 2.235 1.245 3.375
H15 0.788 -1.388 4.591 0.280 -0.053 2.880
H16 0.190 -1.517 -0.796 -1.817 0.679 2.522
H17 0.540 -1.451 -0.291 -1.411 1.381 1.098
H18 -1.055 -0.311 -1.129 -1.550 -1.580 1.616
H19 2.794 -1.187 1.348 -2.556 -0.645 0.160
H20 -0.466 1.476 1.734 -0.142 -2.131 -0.339
H21 0.682 -0.820 -1.242 -0.324 0.751 -0.816
H22 -0.711 1.727 -0.006 -1.469 -1.558 -2.493
H23 -2.590 1.300 0.174 -2.050 0.263 -2.401
H24 0.225 4.734 -1.117 -0.073 0.869 -3.707
H25 -0.212 2.144 2.677 0.061 -0.800 -4.333
H26 0.290 0.096 0.394 1.751 0.098 -2.097
H27 0.542 -2.775 -0.514 1.163 -1.465 -2.280
H28 -1.164 0.951 -0.728 1.064 -1.641 1.621
H29 -2.847 -0.946 1.079 1.734 -0.419 0.470

C[S@](=O)[C@@H](N)C(=O)NCOC(F)(F)F:

Energy above the relaxed shape: 11.071 eV

atom Fx Fy Fz x y z
C1 -3.869 20.965 -17.215 -1.069 0.079 -2.003
S2 -10.828 8.090 0.662 0.314 1.245 -2.261
O3 12.830 -7.992 0.895 1.424 0.557 -2.064
C4 2.364 -5.130 0.168 0.369 2.297 -0.400
N5 4.061 6.295 -6.571 -0.695 3.057 -0.212
C6 -5.561 1.952 3.606 0.142 1.013 0.619
O7 4.130 0.900 -3.557 -0.914 0.986 1.442
N8 5.955 -0.636 -7.492 0.949 -0.001 0.647
C9 -12.442 5.421 4.614 1.018 -1.238 1.234
O10 2.924 -0.706 -4.209 -0.183 -1.971 0.722
C11 -2.121 6.304 4.489 -0.334 -3.201 1.225
F12 -3.654 -0.354 2.585 -0.619 -2.767 2.509
F13 6.712 -4.817 -1.707 0.605 -3.890 1.594
F14 -2.186 -1.240 -1.534 -1.238 -3.867 0.675
H15 0.286 -0.518 0.174 -1.876 0.824 -1.770
H16 -0.974 -2.586 -4.471 -1.223 -0.007 -2.966
H17 3.826 -17.449 21.170 -0.966 -0.376 -1.380
H18 -1.969 -1.237 -0.384 1.440 2.780 -0.336
H19 -5.109 -1.803 6.503 -1.223 2.805 0.452
H20 -1.683 -0.726 0.621 -0.345 4.027 -0.316
H21 -0.751 1.197 1.693 1.476 -0.095 -0.301
H22 5.823 -3.288 0.102 1.892 -1.608 1.275
H23 2.237 -2.637 -0.138 0.423 -0.734 2.175

COC[C@@H]1C=C[C@H](P(C)C)C=C1:

Energy above the relaxed shape: 0.485 eV

atom Fx Fy Fz x y z
C1 0.771 -1.250 -0.731 2.674 -2.990 0.450
O2 -0.742 -0.003 0.135 2.387 -1.726 0.955
C3 1.092 1.638 1.258 0.976 -1.611 1.132
C4 1.399 -0.015 0.513 0.675 -0.175 1.613
C5 0.805 -1.613 1.155 -0.744 -0.029 2.016
C6 -1.243 1.940 -1.173 -1.559 0.805 1.442
C7 0.558 0.348 0.019 -1.181 1.733 0.306
P8 -0.642 0.975 0.155 -2.219 1.278 -1.191
C9 -0.828 0.506 1.954 -1.497 2.385 -2.483
C10 0.844 -2.100 -0.295 -1.457 -0.243 -1.709
C11 -1.087 2.420 -1.874 0.307 1.701 0.049
C12 0.584 -2.123 1.660 1.135 0.871 0.603
H13 -1.027 0.015 0.016 3.787 -3.067 0.351
H14 0.241 0.585 -0.191 2.318 -3.817 1.111
H15 0.465 0.348 0.742 2.194 -3.181 -0.552
H16 -0.819 -0.685 -1.407 0.493 -1.708 0.206
H17 -0.185 -0.255 -0.040 0.638 -2.326 1.878
H18 -0.278 -0.036 -0.475 1.301 -0.051 2.529
H19 0.091 0.467 -0.574 -1.077 -0.678 2.848
H20 -0.391 -0.133 0.239 -2.580 0.905 1.756
H21 0.100 -1.046 -0.017 -1.477 2.803 0.516
H22 0.006 0.062 0.022 -1.660 3.423 -2.197
H23 -0.670 -0.298 -1.527 -2.034 2.210 -3.361
H24 1.448 -0.255 -0.371 -0.470 2.211 -2.597
H25 0.142 0.556 0.511 -1.862 -0.646 -2.662
H26 -0.160 0.518 -0.177 -1.609 -1.061 -0.977
H27 -0.237 0.119 -0.152 -0.363 -0.164 -1.802
H28 -0.562 -0.747 0.830 0.719 2.451 -0.682
H29 0.328 0.061 -0.208 2.189 0.883 0.412

N=C(CC(F)F)OCBr:

Energy above the relaxed shape: 0.154 eV

atom Fx Fy Fz x y z
N1 -1.272 -0.262 -0.539 1.387 0.820 0.996
C2 -0.382 0.193 0.035 0.442 0.107 0.516
C3 0.756 1.945 -0.143 0.456 -1.340 0.017
C4 1.236 -0.454 -0.761 0.015 -1.404 -1.416
F5 -0.240 -0.042 0.629 0.892 -0.743 -2.248
F6 -0.196 -0.101 0.085 0.052 -2.699 -1.822
O7 1.050 -0.741 0.046 -0.847 0.606 0.394
C8 -0.273 0.174 1.596 -0.983 1.930 0.808
Br9 0.440 -0.086 -0.106 -2.846 2.434 0.614
H10 0.335 -0.267 0.084 2.258 0.320 0.957
H11 0.005 -0.361 -0.130 1.475 -1.692 0.127
H12 -0.545 -0.642 0.518 -0.223 -1.896 0.612
H13 -0.833 0.271 -0.019 -0.949 -1.003 -1.608
H14 0.210 0.594 -0.762 -0.341 2.579 0.266
H15 -0.290 -0.220 -0.531 -0.728 2.051 1.877

FC(F)(F)/C=C/c1cccc([C@H]2CO2)c1:

Energy above the relaxed shape: 0.454 eV

atom Fx Fy Fz x y z
F1 0.025 -0.748 -1.149 -3.572 -1.527 -2.637
C2 -0.807 1.956 -0.419 -3.683 -0.825 -1.537
F3 -0.252 -1.061 1.109 -4.371 -1.515 -0.674
F4 0.378 -0.126 -0.261 -4.497 0.242 -1.827
C5 -0.245 -2.065 4.329 -2.378 -0.338 -1.089
C6 -0.341 0.213 -0.932 -1.930 -0.652 0.168
C7 0.110 0.194 -0.720 -0.632 -0.263 0.754
C8 0.000 0.012 -1.373 -0.416 -0.419 2.135
C9 -0.172 -0.449 1.755 0.797 -0.048 2.645
C10 1.655 0.930 1.243 1.804 0.448 1.860
C11 -1.854 -0.398 -2.342 1.648 0.625 0.532
C12 -1.291 -1.440 -1.302 2.725 1.154 -0.328
C13 0.331 -0.068 -0.205 3.138 0.434 -1.544
O14 0.003 0.277 0.316 2.336 1.598 -1.640
C15 0.531 0.021 1.118 0.400 0.257 -0.048
H16 1.389 1.587 -1.989 -1.818 0.214 -1.727
H17 0.078 0.241 -0.333 -2.563 -1.251 0.829
H18 -0.430 -0.126 0.412 -1.174 -0.854 2.742
H19 0.144 0.095 -0.187 0.946 -0.171 3.715
H20 -0.386 -0.400 0.092 2.744 0.810 2.296
H21 1.512 1.416 0.888 3.433 1.724 0.153
H22 -0.119 -0.140 0.056 2.635 -0.486 -1.801
H23 -0.196 0.040 0.253 4.147 0.534 -1.949
H24 -0.061 0.039 -0.364 0.265 0.394 -1.101

NCC(=O)/N=C/c1ccc(F)cc1:

Energy above the relaxed shape: 0.227 eV

atom Fx Fy Fz x y z
N1 5.943 1.070 -0.993 -1.802 3.075 -3.215
C2 -1.016 0.083 -0.181 -0.903 2.613 -2.142
C3 0.009 0.010 -0.027 -0.771 1.108 -2.041
O4 0.017 -0.010 0.026 -1.223 0.341 -2.859
N5 0.016 -0.007 0.010 -0.007 0.699 -0.920
C6 -0.011 -0.019 0.011 -0.400 -0.375 -0.351
C7 0.001 -0.014 -0.004 0.292 -0.958 0.795
C8 0.012 0.011 0.006 1.431 -0.355 1.337
C9 0.009 -0.011 0.008 2.078 -0.926 2.419
C10 -0.005 0.011 0.004 1.569 -2.105 2.948
F11 -0.008 0.000 -0.013 2.193 -2.657 3.996
C12 0.015 -0.010 0.002 0.445 -2.728 2.439
C13 -0.006 0.012 0.005 -0.192 -2.142 1.352
H14 -0.767 0.403 0.728 -1.420 2.682 -4.094
H15 -4.134 -1.627 0.610 -2.679 2.786 -3.098
H16 0.075 -0.040 0.049 -1.281 2.981 -1.186
H17 -0.148 0.123 -0.229 0.110 3.012 -2.229
H18 0.006 0.010 0.000 -1.285 -0.905 -0.714
H19 0.000 0.003 -0.003 1.794 0.563 0.898
H20 -0.008 -0.003 -0.004 2.959 -0.483 2.858
H21 -0.001 0.004 -0.002 0.089 -3.643 2.886
H22 0.000 0.001 -0.001 -1.073 -2.608 0.932

COP(OC)OCc1ccc(Cl)cc1:

Energy above the relaxed shape: 2.717 eV

atom Fx Fy Fz x y z
C1 -4.103 6.851 -8.265 3.837 0.223 1.817
O2 1.089 -0.079 2.357 3.000 -0.507 0.777
P3 -0.926 2.362 1.096 2.354 0.244 -0.464
O4 3.811 -3.361 0.539 1.117 1.169 0.426
C5 -2.084 2.592 -1.333 0.468 2.090 -0.285
O6 -1.197 -1.760 -0.371 1.476 -0.910 -1.025
C7 3.871 -1.586 -0.301 0.491 -1.674 -0.188
C8 -6.510 3.139 1.367 -0.779 -1.143 -0.370
C9 3.928 -2.115 -3.169 -1.630 -0.633 0.791
C10 -3.834 2.002 0.614 -2.849 -0.169 0.614
C11 0.470 0.230 5.020 -3.484 -0.024 -0.695
Cl12 -0.323 0.083 -0.146 -5.036 0.648 -0.826
C13 0.279 -0.986 -6.894 -2.745 -0.473 -1.659
C14 -0.589 0.218 2.426 -1.436 -1.004 -1.574
H15 -0.240 -0.450 0.868 3.180 0.934 2.290
H16 -0.577 -1.716 1.550 4.473 0.969 1.145
H17 3.752 -4.888 3.915 4.352 -0.392 2.309
H18 -0.380 0.017 0.143 -0.347 1.650 -0.866
H19 -0.107 -0.077 -0.665 0.065 2.807 0.455
H20 0.418 -0.230 0.499 1.025 2.664 -1.051
H21 0.461 1.136 0.531 0.508 -2.737 -0.576
H22 -0.211 -0.353 -0.220 0.856 -1.600 0.841
H23 0.283 0.078 1.577 -1.137 -0.693 1.708
H24 0.492 -0.345 -0.971 -3.413 0.187 1.514
H25 1.267 -0.114 2.098 -3.240 -0.433 -2.733
H26 0.956 -0.650 -2.267 -0.973 -1.357 -2.414